Isomers, calculated (isolated molecules, 298.15 K)

C8H14N2O (±0.2 kcal/mol):

| isomer | ΔH relative to the lowest isomer listed (kcal/mol) |
| --- | --- |
| C=C(C)[C@H]1C(=O)N[C@@H]1N(C)C | 0.0 |
| C=C(C)[C@H]1C(=O)N[C@H]1N(C)C | 1.5 |

C7H16ClOP (±0.5 kcal/mol):

| isomer | ΔH relative to the lowest isomer listed (kcal/mol) |
| --- | --- |
| CP(C)CC[C@H](Cl)CCO | 0.0 |
| COCCC[C@H](Cl)P(C)C | 10.7 |

C6H9NO3S (±0.2 kcal/mol):

| isomer | ΔH relative to the lowest isomer listed (kcal/mol) |
| --- | --- |
| CSCC(=O)O/N=C/C(C)=O | 0.0 |
| CSCC(=O)O/N=C\C(C)=O | 4.3 |

C11H17N5S (±0.3 kcal/mol):

| isomer | ΔH relative to the lowest isomer listed (kcal/mol) |
| --- | --- |
| C(=N\c1cnn[nH]1)/N1CSC[C@H]2CCCC[C@@H]21 | 0.0 |
| C(=N\c1cnn[nH]1)/N1CSC[C@H]2CCCC[C@H]21 | 2.9 |
| C(=N/c1cnn[nH]1)/N1CSC[C@H]2CCCC[C@@H]21 | 7.5 |
| C(=N/c1cnn[nH]1)/N1CSC[C@H]2CCCC[C@H]21 | 7.6 |

C13H16N2O3S (±0.3 kcal/mol):

| isomer | ΔH relative to the lowest isomer listed (kcal/mol) |
| --- | --- |
| C=Cc1c(C(=O)O)cnnc1C[C@H]1CS[C@@H]1CCO | 0.0 |
| C=Cc1c(C(=O)O)cnnc1C[C@H]1CS[C@H]1CCO | 1.8 |

C18H26N2O3S (±1 kcal/mol):

| isomer | ΔH relative to the lowest isomer listed (kcal/mol) |
| --- | --- |
| CC(=O)S[C@H](c1ccccc1)[C@H](O)C(=O)N[C@@]1(C)CNC[C@@H](C)C1 | 0.0 |
| CNc1cc([C@H](O)N2CCC[C@H]3CCSC[C@@H]32)ccc1C(=O)OC | 10.0 |
| CS(=O)(=O)c1ccc(C(=O)N[C@H]2CC[C@@H]3CCCNC[C@H]3C2)cc1 | 13.5 |
| CCO[C@H]1c2nc(CC[C@@H]3CNCS3)ccc2CC[C@@]1(C=O)CO | 30.3 |
| C=C[C@]1(NN)CC[C@H](C)[C@H]1C[C@@H](O)OC(=O)c1ccc(SC)cc1 | 40.1 |
| CNC1(NC)CC[C@H]2C[C@H](C(C)=O)[C@]21C(=O)Cc1coc(SC)c1 | 61.8 |

C17H18FNO2S2 (±0.3 kcal/mol):

| isomer | ΔH relative to the lowest isomer listed (kcal/mol) |
| --- | --- |
| O=S(=O)(N[C@]12CCC[C@H]1CSC2)c1cccc2cc(F)ccc12 | 0.0 |
| O=S(=O)(N[C@]12CCC[C@@H]1CSC2)c1cccc2cc(F)ccc12 | 3.1 |

C20H29N3S (±0.3 kcal/mol):

| isomer | ΔH relative to the lowest isomer listed (kcal/mol) |
| --- | --- |
| c1n[nH]cc1CCCc1c[nH]c(CS[C@]23CCCCC[C@@H]2CC3)c1 | 0.0 |
| c1n[nH]cc1CCCc1c[nH]c(CS[C@]23CCCCC[C@H]2CC3)c1 | 0.7 |